Electron affinities of radicals (computed, isolated molecules, 298.15 K, ±1.8 kJ/mol)

radical: anion; electron affinity (kJ/mol)
[NH]CC(=N)N: N=C(N)C[NH-]; 131.8
[NH]C(=N)CC1CCC1: N=C([NH-])CC1CCC1; 207.1
[NH]C(=N)CN: N=C([NH-])CN; 212.5
[NH]C(=N)CCN: N=C([NH-])CCN; 214.3
[NH]C(=N)Cc1ccco1: N=C([NH-])Cc1ccco1; 220.3
[NH]C(=N)CCl: N=C([NH-])CCl; 227.5
[NH]C(=N)COC(F)(F)F: N=C([NH-])COC(F)(F)F; 240.6
N=C(N)[CH]C(=O)O: N=C(N)[CH-]C(=O)O; 242.6
[NH]C(=N)CCCO: N=C([NH-])CCCO; 245.1
[NH]C(=N)CB(O)O: N=C([NH-])CB(O)O; 257.5
N=C(N)CCC[O]: N=C(N)CCC[O-]; 258.8
COC(=O)[CH]C(=N)O: COC(=O)[CH-]C(=N)O; 259.7
CCCC(=N)[O]: CCCC(=N)[O-]; 271.0
CC(C)CC(=N)[O]: CC(C)CC(=N)[O-]; 275.6
COC(=O)CC(=N)[O]: COC(=O)CC(=N)[O-]; 302.9
N=C(N)CB([O])O: N=C(N)CB([O-])O; 340.5
N=C(N)CC([O])=O: N=C(N)CC(=O)[O-]; 388.5